# Weakest bonds (computed, gas phase, 298.15 K, machine-learned potential, ±0.5 kcal/mol)

molecule	weakest bond	bond dissociation enthalpy (kcal/mol)
CS(=O)(=O)CC(O)COO	O-O	44.5
CN(CC1CO1)[N+](=O)[O-]	N-N	47.4
Nc1ccc(CCO[N+](=O)[O-])cc1	N-O	41.8
COc1ccc(CC(=O)OO)cc1	O-O	45.7
CC(=O)NCC(=O)OO[N+](=O)[O-]	N-O	28.6
OOCc1ccc(C(F)(F)F)cc1	O-O	44.4
CC(=O)OOCc1cccs1	O-O	37.5
Cc1ccc(CN(C)[N+](=O)[O-])cc1	N-N	48.3
CC(CCO)C(=O)OO	O-O	46.3